## Tautomeric equilibria (computed, isolated molecules, 298.15 K, ±0.4 kcal/mol)

| tautomer A | tautomer B | ΔH (A to B) (kcal/mol) | ΔG (A to B) (kcal/mol) |
| --- | --- | --- | --- |
| OC1=C([SiH3])C1 | O=C1CC1[SiH3] | -17.9 | -17.4 |
| OC1=CC1[SiH3] | O=C1CC1[SiH3] | -26.7 | -26.1 |
| OC1=CC1c1ccco1 | O=C1CC1c1ccco1 | -20.6 | -20.5 |
| OC1=C(c2ccco2)C1 | O=C1CC1c1ccco1 | -17.9 | -17.6 |
| O=C1CC1=CO | O=CC1CC1=O | -14.6 | -14.3 |
| O=CC1=C(O)C1 | O=CC1CC1=O | -20.9 | -20.3 |
| O=CC1C=C1O | O=CC1CC1=O | -20.0 | -19.6 |
| OC=C1C=C1O | O=CC1CC1=O | -37.7 | -37.2 |
| C#CCC1=C(O)CC1 | C#CCC1CCC1=O | -11.6 | -12.1 |
| C#CCC1CC=C1O | C#CCC1CCC1=O | -13.4 | -14.1 |
| CC(C)=C1CC=C1O | C=C(C)C1CCC1=O | -11.1 | -11.1 |
| C=C(C)C1=C(O)CC1 | C=C(C)C1CCC1=O | -8.3 | -8.7 |
| CC(C)=C1CCC1=O | C=C(C)C1CCC1=O | 5.4 | 5.9 |
| C=C(C)C1CC=C1O | C=C(C)C1CCC1=O | -14.3 | -14.7 |
| C=CC1=C(O)CC1 | C=CC1CCC1=O | -8.3 | -8.7 |
| CC=C1CC=C1O | C=CC1CCC1=O | -11.1 | -11.2 |
| C=CC1CC=C1O | C=CC1CCC1=O | -14.2 | -14.4 |
| CC=C1CCC1=O | C=CC1CCC1=O | 4.2 | 4.5 |
| C=CCC1CC=C1O | C=CCC1CCC1=O | -14.2 | -15.1 |
| C=CCC1=C(O)CC1 | C=CCC1CCC1=O | -12.6 | -13.1 |
| CC#CC1CC=C1O | CC#CC1CCC1=O | -14.5 | -14.6 |
| CC#CC1=C(O)CC1 | CC#CC1CCC1=O | -7.9 | -8.1 |